Tautomeric equilibria, calculated (isolated molecules, 298.15 K, ±1.9 kJ/mol):

tautomer A: tautomer B; ΔH (A to B) (kJ/mol); ΔG (A to B) (kJ/mol)
- OC1OC(C2CC2)CC1=S: O=C1OC(C2CC2)CC1S; -102; -102
- OC1OC(C2CC2)C=C1S: O=C1OC(C2CC2)CC1S; -95; -93
- OC1=C(S)CC(C2CC2)O1: O=C1OC(C2CC2)CC1S; -84; -83
- C=C(O)C=C1CCC(=N)S1: CC(=O)Cc1ccc(N)s1; -69; -75
- CC(=O)CC1=CCC(=N)S1: CC(=O)Cc1ccc(N)s1; -32; -32
- C=C(O)C=C1CC=C(N)S1: CC(=O)Cc1ccc(N)s1; -98; -103
- C=C(O)CC1=CCC(=N)S1: CC(=O)Cc1ccc(N)s1; -78; -82
- Cc1c[nH]ncc1=NO: Cc1cnncc1NO; 4; 4
- CC1=CNNC=C1N=O: Cc1cnncc1NO; -133; -133